Conformers of CC(=O)[C@H]1CN[C@H]2C[C@H](Cc3cc4ccccc4[nH]3)CC[C@H]2C1, calculated (isolated molecules, atoms numbered as in the SMILES, hydrogens last, from a machine-learned potential, ±0.004 eV):

{"conformer": "1", "shape": "C1-C2-C4-C5 19°; C8-C9-C10-C11 177°; C9-C10-C11-C12 116°; C2 on C4 axial; C8 on C7 equatorial; C21 on C22 axial; N6 on C7 axial; C10 on C9 equatorial; C23 on C22 equatorial", "relative_energy_ev": 0.000}
{"conformer": "2", "shape": "C1-C2-C4-C5 17°; C8-C9-C10-C11 176°; C9-C10-C11-C12 119°; C2 on C4 axial; C8 on C7 equatorial; C21 on C22 axial; N6 on C7 axial; C10 on C9 equatorial; C23 on C22 equatorial", "relative_energy_ev": 0.000}
{"conformer": "3", "shape": "C1-C2-C4-C5 -172°; C8-C9-C10-C11 62°; C9-C10-C11-C12 53°; C2 on C4 axial; C8 on C7 equatorial; C21 on C22 axial; N6 on C7 axial; C10 on C9 equatorial; C23 on C22 equatorial", "relative_energy_ev": 0.051}
{"conformer": "4", "shape": "C1-C2-C4-C5 179°; C8-C9-C10-C11 59°; C9-C10-C11-C12 -120°", "relative_energy_ev": 0.223}
{"conformer": "5", "shape": "C1-C2-C4-C5 180°; C8-C9-C10-C11 177°; C9-C10-C11-C12 117°", "relative_energy_ev": 0.238}